# Computed conformers (isolated molecules, atoms numbered as in the SMILES, hydrogens last, from a machine-learned potential, ±0.1 kcal/mol)

## NCOCS

| conformer | shape | ΔE (kcal/mol) |
| --- | --- | --- |
| 1 | H6-N1-C2-O3 63°; N1-C2-O3-C4 179°; C2-O3-C4-S5 73°; O3-C4-S5-H12 70° | 0.00 |
| 2 | H6-N1-C2-O3 -57°; N1-C2-O3-C4 175°; C2-O3-C4-S5 72°; O3-C4-S5-H12 -88° | 0.62 |
| 3 | H6-N1-C2-O3 150°; N1-C2-O3-C4 -63°; C2-O3-C4-S5 -69°; O3-C4-S5-H12 -67° | 0.84 |
| 4 | H6-N1-C2-O3 -60°; N1-C2-O3-C4 179°; C2-O3-C4-S5 177°; O3-C4-S5-H12 71° | 2.17 |

## NCOCc1ccc(C(F)(F)F)cc1

| conformer | shape | ΔE (kcal/mol) |
| --- | --- | --- |
| 1 | H15-N1-C2-O3 58°; N1-C2-O3-C4 -176°; C2-O3-C4-C5 -71°; O3-C4-C5-C6 -44°; C7-C8-C9-F10 -40° | 0.00 |
| 2 | H15-N1-C2-O3 57°; N1-C2-O3-C4 -178°; C2-O3-C4-C5 -72°; O3-C4-C5-C6 132°; C7-C8-C9-F10 -158° | 0.05 |
| 3 | H15-N1-C2-O3 60°; N1-C2-O3-C4 179°; C2-O3-C4-C5 177°; O3-C4-C5-C6 165°; C7-C8-C9-F10 -118° | 0.15 |
| 4 | H15-N1-C2-O3 59°; N1-C2-O3-C4 -179°; C2-O3-C4-C5 -180°; O3-C4-C5-C6 -112°; C7-C8-C9-F10 29° | 0.61 |

## Nc1ccc(COCF)cc1

| conformer | shape | ΔE (kcal/mol) |
| --- | --- | --- |
| 1 | H12-N1-C2-C3 -157°; C4-C5-C6-O7 -116°; C5-C6-O7-C8 63°; C6-O7-C8-F9 68° | 0.00 |
| 2 | H12-N1-C2-C3 27°; C4-C5-C6-O7 -96°; C5-C6-O7-C8 -174°; C6-O7-C8-F9 -70° | 0.93 |
| 3 | H12-N1-C2-C3 -157°; C4-C5-C6-O7 -92°; C5-C6-O7-C8 -177°; C6-O7-C8-F9 -70° | 1.01 |
| 4 | H12-N1-C2-C3 27°; C4-C5-C6-O7 -91°; C5-C6-O7-C8 -106°; C6-O7-C8-F9 72° | 2.12 |
| 5 | H12-N1-C2-C3 156°; C4-C5-C6-O7 59°; C5-C6-O7-C8 79°; C6-O7-C8-F9 -76° | 2.24 |

## O=C(O)CCOCC(F)(F)F

| conformer | shape | ΔE (kcal/mol) |
| --- | --- | --- |
| 1 | O1-C2-O3-H12 0°; O1-C2-C4-C5 -21°; C2-C4-C5-O6 -69°; C4-C5-O6-C7 147°; C5-O6-C7-C8 81° | 0.00 |
| 2 | O1-C2-O3-H12 0°; O1-C2-C4-C5 28°; C2-C4-C5-O6 70°; C4-C5-O6-C7 -169°; C5-O6-C7-C8 -177° | 0.62 |
| 3 | O1-C2-O3-H12 0°; O1-C2-C4-C5 1°; C2-C4-C5-O6 180°; C4-C5-O6-C7 180°; C5-O6-C7-C8 179° | 0.72 |
| 4 | O1-C2-O3-H12 0°; O1-C2-C4-C5 5°; C2-C4-C5-O6 -176°; C4-C5-O6-C7 178°; C5-O6-C7-C8 92° | 0.89 |
| 5 | O1-C2-O3-H12 0°; O1-C2-C4-C5 31°; C2-C4-C5-O6 71°; C4-C5-O6-C7 -179°; C5-O6-C7-C8 88° | 1.22 |